Computed isomers (isolated molecules, 298.15 K)

C8H14BN3O2S (±0.011 eV)

{"isomer": "C/C(=C(\\B(O)O)C(C)(C)C)c1nnns1", "relative_enthalpy_ev": 0.012}
{"isomer": "C/C(=C(/B(O)O)C(C)(C)C)c1nnns1", "relative_enthalpy_ev": 0.000}

C13H11NO3 (±0.012 eV)

{"isomer": "O=[N+]([O-])c1ccc(/C=C\\Cc2ccco2)cc1", "relative_enthalpy_ev": 0.054}
{"isomer": "O=[N+]([O-])c1ccc(/C=C/Cc2ccco2)cc1", "relative_enthalpy_ev": 0.000}

C10H9F3O2 (±0.011 eV)

{"isomer": "FC(F)(F)O/C=C/[C@@H]1C[C@@H]1c1ccco1", "relative_enthalpy_ev": 0.063}
{"isomer": "FC(F)(F)O/C=C/[C@@H]1C[C@H]1c1ccco1", "relative_enthalpy_ev": 0.035}
{"isomer": "FC(F)(F)O/C=C\\[C@@H]1C[C@H]1c1ccco1", "relative_enthalpy_ev": 0.015}
{"isomer": "FC(F)(F)O/C=C\\[C@@H]1C[C@@H]1c1ccco1", "relative_enthalpy_ev": 0.000}

C7H12OS (±0.018 eV)

{"isomer": "CO/C=C(/SC)C1CC1", "relative_enthalpy_ev": 1.513}
{"isomer": "CS/C(=C\\CO)C1CC1", "relative_enthalpy_ev": 1.167}
{"isomer": "CSC1=C[C@@H](CCO)C1", "relative_enthalpy_ev": 1.062}
{"isomer": "COC1=CCC[C@@H]1SC", "relative_enthalpy_ev": 0.376}
{"isomer": "OCC[C@@H]1CCC=C1S", "relative_enthalpy_ev": 0.053}
{"isomer": "CSC1=CCC[C@@H]1CO", "relative_enthalpy_ev": 0.000}

C7H11F2NO3 (±0.02 eV)

{"isomer": "CO/C(CC(F)F)=N/CCC(=O)O", "relative_enthalpy_ev": 0.982}
{"isomer": "CC(=O)NC[C@@H](OC(C)=O)C(F)F", "relative_enthalpy_ev": 0.210}
{"isomer": "CC(=O)N[C@@H](CC(F)F)OC(C)=O", "relative_enthalpy_ev": 0.042}
{"isomer": "C[C@@H](CC(N)=O)OC(=O)CC(F)F", "relative_enthalpy_ev": 0.000}

C14H16NOP (±0.03 eV)

{"isomer": "C=C(CO/C=C/P(C)C)c1ccc(C#N)cc1", "relative_enthalpy_ev": 3.396}
{"isomer": "CP(C)[C@@H]1CC[C@H](c2ccc(C#N)cc2)C1=O", "relative_enthalpy_ev": 1.807}
{"isomer": "CC(=O)Nc1cccc2cccc(P(C)C)c12", "relative_enthalpy_ev": 1.085}
{"isomer": "CP(C)(=O)c1cccc(-c2ccc(N)cc2)c1", "relative_enthalpy_ev": 0.000}

C15H22N2O (±0.012 eV)

{"isomer": "NC(=O)[C@H]1CC[C@@](N)(CCc2ccccc2)CC1", "relative_enthalpy_ev": 0.026}
{"isomer": "NC(=O)[C@H]1CC[C@](N)(CCc2ccccc2)CC1", "relative_enthalpy_ev": 0.000}

C6H11NO2 (±0.008 eV)

{"isomer": "CC(C)[C@@H]1C(=O)N[C@@H]1O", "relative_enthalpy_ev": 0.022}
{"isomer": "CC(C)[C@@H]1C(=O)N[C@H]1O", "relative_enthalpy_ev": 0.000}